Distorted molecules, computed positions (Å) and forces (kcal/mol/Å, ±0.2). Atoms in the order of the SMILES, hydrogens last

OCCc1ccc([SiH3])o1

Energy above the relaxed shape: 5.7 kcal/mol

19
positions, forces
O -0.897 0.218 -2.905 3.2 -2.3 -7.7
C 0.476 0.321 -2.574 -1.8 31.8 -49.8
C 0.674 1.277 -1.450 52.5 2.3 35.9
C 0.061 0.779 -0.188 -20.7 18.7 -0.8
C -1.088 1.110 0.483 -3.3 6.2 -2.3
C -1.174 0.226 1.609 31.3 8.6 -44.2
C -0.102 -0.590 1.542 26.1 -13.1 -3.7
Si 0.495 -1.984 2.630 4.0 8.7 -3.4
O 0.682 -0.241 0.428 -9.0 -12.9 19.0
H -1.359 -0.094 -2.131 -4.8 -2.7 7.2
H 0.920 -0.623 -2.395 8.7 -25.1 9.3
H 0.966 0.737 -3.501 -10.7 -9.8 20.7
H 1.790 1.437 -1.236 -30.9 -9.4 -9.2
H 0.315 2.253 -1.690 -13.3 12.1 -4.6
H -1.810 1.896 0.249 11.6 -8.0 -2.1
H -1.919 0.189 2.309 -36.3 -1.5 36.0
H -0.470 -2.074 3.724 -4.2 -1.2 3.5
H 1.832 -1.681 3.197 -3.0 -1.2 -2.9
H 0.548 -3.253 1.888 0.6 -1.1 -0.8

FC(F)(F)OC=C=CC1CCC1

Energy above the relaxed shape: 175.8 kcal/mol

21
positions, forces
F -1.869 -0.933 -0.972 -49.8 -13.5 17.6
C -2.861 -1.088 -0.021 43.7 -67.9 58.4
F -2.318 -2.173 0.871 -6.9 49.8 -38.4
F -3.998 -1.667 -0.360 12.8 14.9 -37.3
O -3.120 -0.012 0.653 34.2 30.8 13.7
C -1.888 0.685 1.393 -224.9 -30.3 -97.1
C -0.833 0.211 1.506 353.0 -122.4 -22.4
C 0.498 -0.173 1.303 -71.9 -27.1 110.6
C 1.497 0.343 0.362 11.2 41.8 16.2
C 1.048 1.345 -0.683 -16.7 -161.2 -60.6
C 2.132 0.382 -1.790 -96.8 -24.6 169.5
C 1.903 -0.702 -0.739 380.9 318.9 123.6
H -2.361 1.386 1.811 -75.8 126.1 70.7
H 0.860 -0.922 2.208 -15.2 39.9 -60.4
H 2.250 0.996 0.996 -10.8 -52.2 -25.7
H 1.195 2.308 -0.706 23.5 117.5 12.0
H 0.037 1.074 -0.986 -2.1 6.8 -4.8
H 1.590 0.343 -2.568 -56.8 -7.1 -146.1
H 2.906 0.882 -1.526 129.4 71.2 -1.3
H 2.714 -1.312 -0.356 17.9 0.9 -13.1
H 1.304 -1.239 -0.866 -378.9 -312.3 -84.9

CC(=O)[C@H]1COC(=O)C1

Energy above the relaxed shape: 14.3 kcal/mol

17
positions, forces
C -2.399 0.539 0.126 -0.7 0.4 -0.2
C -1.124 0.407 -0.661 1.4 -1.3 1.7
O -1.111 0.359 -1.870 0.2 0.2 0.0
C 0.152 0.298 0.152 -9.5 -9.1 20.8
C 0.280 -1.153 0.809 95.1 30.0 -216.0
O 1.743 -1.317 0.832 -13.1 -7.7 20.4
C 2.423 -0.423 0.058 -12.3 0.8 2.4
O 3.613 -0.422 -0.010 0.4 -1.9 -0.2
C 1.435 0.486 -0.636 -3.0 -8.5 4.0
H -2.449 -0.227 0.901 -0.3 -0.1 0.0
H -3.257 0.460 -0.534 0.3 -0.1 0.3
H -2.412 1.506 0.631 0.0 -0.2 -0.1
H 0.106 0.988 0.996 -0.7 4.9 -1.9
H -0.121 -1.294 1.665 -56.1 -20.6 133.2
H -0.047 -1.872 -0.016 -0.6 13.3 34.4
H 1.811 1.504 -0.663 -1.3 -0.3 0.7
H 1.301 0.141 -1.663 0.1 0.1 0.3

O=C(CC(F)(F)F)O/N=C\OC(F)(F)F

Energy above the relaxed shape: 12.4 kcal/mol

18
positions, forces
O -0.527 -2.266 -0.631 -21.9 -158.5 26.2
C -0.417 -1.165 -0.815 31.7 153.2 -19.9
C -0.404 -0.418 -2.115 -11.9 -20.1 -25.5
C -0.371 -1.356 -3.326 -28.7 8.6 4.2
F 0.712 -2.118 -3.315 -4.9 -3.4 -5.6
F -1.492 -2.142 -3.422 31.2 14.1 7.0
F -0.370 -0.601 -4.441 6.4 -7.7 4.4
O -0.157 -0.195 0.144 -3.4 -6.0 26.5
N -0.218 -0.767 1.464 -7.9 -8.9 -40.0
C 0.076 0.088 2.322 17.3 52.0 -22.3
O 0.454 1.398 2.013 -14.3 -27.8 -9.9
C 0.802 2.191 3.046 -47.4 -40.3 31.7
F -0.275 2.326 3.931 38.6 -9.9 -18.0
F 1.835 1.657 3.692 -5.8 12.9 7.9
F 1.052 3.344 2.588 20.0 40.7 -10.8
H -1.310 0.164 -2.202 -3.9 6.2 0.8
H 0.447 0.237 -2.193 5.5 5.0 2.4
H 0.060 -0.181 3.321 -0.6 -10.0 41.0